Electron affinities of radicals (calculated, gas phase, 298.15 K, ±0.02 eV)

{"radical": "COc1cccc(O[CH]C(N)=O)c1", "anion": "COc1cccc(O[CH-]C(N)=O)c1", "electron_affinity_ev": 1.630}
{"radical": "COc1cccc(O[CH]C=O)c1", "anion": "COc1cccc(O[CH-]C=O)c1", "electron_affinity_ev": 2.009}
{"radical": "COc1cccc(OCC[O])c1", "anion": "COc1cccc(OCC[O-])c1", "electron_affinity_ev": 2.177}
{"radical": "COc1cccc(OCC([NH])=O)c1", "anion": "COc1cccc(OCC([NH-])=O)c1", "electron_affinity_ev": 3.291}